**Enthalpies of homolysis of CS(=O)CC[Si](C)(C)C, computed (gas phase, 298.15 K, ±0.5 kcal/mol)**

bond	radicals formed	enthalpy of homolysis (kcal/mol)
C-H	[CH2][Si](C)(C)CCS(C)=O + [H]	101.4
C-H	[CH2]S(=O)CC[Si](C)(C)C + [H]	101.0
C-H	CS(=O)[CH]C[Si](C)(C)C + [H]	96.2
C-H	CS(=O)C[CH][Si](C)(C)C + [H]	96.0
C-Si	C[Si](C)CCS(C)=O + [CH3]	93.1
C-Si	[CH2]CS(C)=O + C[Si](C)C	89.7
C-C	[CH2]S(C)=O + [CH2][Si](C)(C)C	87.9
C-S	[CH3] + C[Si](C)(C)CC[S]=O	54.6
C-S	C[S]=O + [CH2]C[Si](C)(C)C	52.8